## Enthalpies of isomers (calculated, isolated molecules, 298.15 K)

### C11H11NO5 (±0.012 eV)

isomer	ΔH relative to the lowest isomer listed (eV)
O=C(O)C[C@@H](O)/C=C/c1ccc([N+](=O)[O-])cc1	0.000
O=C(O)C[C@@H](O)/C=C\c1ccc([N+](=O)[O-])cc1	0.061

### C9H14ClF (±0.009 eV)

isomer	ΔH relative to the lowest isomer listed (eV)
F[C@@H]1CC[C@H](Cl)C[C@@H]1C1CC1	0.031
F[C@@H]1CC[C@H](Cl)C[C@H]1C1CC1	0.053
F[C@@H]1CC[C@@H](Cl)C[C@H]1C1CC1	0.054
F[C@@H]1CC[C@@H](Cl)C[C@@H]1C1CC1	0.000

### C16H16O2 (±0.012 eV)

isomer	ΔH relative to the lowest isomer listed (eV)
OCC/C=C\c1cccc(Oc2ccccc2)c1	0.080
OCC/C=C/c1cccc(Oc2ccccc2)c1	0.000

### C4H6FNOS (±0.016 eV)

isomer	ΔH relative to the lowest isomer listed (eV)
O=C1C[C@@H](F)CN1S	0.000
O=C1C[C@@H](S)CN1F	1.777

### C10H8N2 (±0.02 eV)

isomer	ΔH relative to the lowest isomer listed (eV)
Cc1ccc2c(C#N)c[nH]c2c1	0.000
C#CCc1ccnc(CC#C)n1	3.706
c1ccc(-c2ncccn2)cc1	0.143
C#Cc1ccc2c(N)c[nH]c2c1	1.718
C#Cc1c[nH]c2cc(N)ccc12	1.516
Cc1c[nH]c2cc(C#N)ccc12	0.020
C#Cc1nc2ccc(C)cc2[nH]1	1.431
C#Cc1ccc2nc(C)[nH]c2c1	1.215

### C7H12N2OS (±0.009 eV)

isomer	ΔH relative to the lowest isomer listed (eV)
CC(=O)N1CN[C@@H]2CSC[C@@H]21	0.000
CC(=O)N1CN[C@@H]2CSC[C@H]21	0.452

### C12H26 (±0.02 eV)

isomer	ΔH relative to the lowest isomer listed (eV)
CC(C)CCCCCC(C)(C)C	0.093
CC(C)(C)CCCCC(C)(C)C	0.000
CC(C)(C)CC(C)(C)C(C)(C)C	0.351

### C10H17NO (±0.01 eV)

isomer	ΔH relative to the lowest isomer listed (eV)
C=C(C)/C=C/OCC(=C)N(C)C	0.000
C=C(C)/C=C\OCC(=C)N(C)C	0.070